Computed bond dissociation enthalpies of CC(Cl)CCC=O (gas phase, 298.15 K, from a machine-learned potential, ±0.019 eV)

bond,radicals formed,bond dissociation enthalpy (eV)
C-C,[CH3] + O=CCC[CH]Cl,3.877
C-Cl,C[CH]CCC=O + [Cl],3.744
C-C,C[CH]Cl + [CH2]CC=O,3.855
C-C,[CH2]C(C)Cl + [CH2]C=O,3.628
C-C,[CH2]CC(C)Cl + [CH]=O,3.676
C-H,[CH2]C(Cl)CCC=O + [H],4.413
C-H,C[C](Cl)CCC=O + [H],4.215
C-H,CC(Cl)[CH]CC=O + [H],4.309
C-H,CC(Cl)C[CH]C=O + [H],3.975
C-H,CC(Cl)CC[C]=O + [H],3.895